**Acidities (computed, gas phase, 298.15 K, ±2 kJ/mol)**

C=CCCNC(=O)CP(C)C:

ion formed: atom; deprotonation enthalpy (kJ/mol)
C=CCC[N-]C(=O)CP(C)C: N; 1480
C=CCCNC(=O)[CH-]P(C)C: C; 1511

CC(=O)C1CCCC(C=O)O1:

CC(=O)C1CCC[C-](C=O)O1: C; 1499
CC(=O)[C-]1CCCC(C=O)O1: C; 1511
[CH2-]C(=O)C1CCCC(C=O)O1: C; 1514

CCC=CC(=O)CC(=O)OC:

CCC=CC(=O)[CH-]C(=O)OC: C; 1429

CC(O)C(=O)OCc1ccccc1:

C[C-](O)C(=O)OCc1ccccc1: C; 1534
CC([O-])C(=O)OCc1ccccc1: O; 1542